Computed positions (Å), a relaxed molecule. Atoms in no particular order

13
C2H4BrNO4S
C -0.09 -1.57 0.75
O 1.04 1.21 -2.44
H 0.96 -1.83 0.81
Br 2.49 0.67 0.00
O 0.35 0.50 2.25
H -0.65 -2.05 1.54
H -1.54 1.07 -0.90
C 0.24 1.08 -1.57
O -1.07 1.17 -1.75
S -0.25 0.16 1.01
O -1.61 0.54 0.73
N 0.66 0.86 -0.21
H -0.51 -1.81 -0.23

Bonds of each atom but hydrogen, with their lengths:
C1: H3 1.08, H6 1.08, S10 1.76, H13 1.09
O2: C8 1.19
Br4: N12 1.85
O5: S10 1.42
C8: O2 1.19, O9 1.33, N12 1.44
O9: H7 0.98, C8 1.33
S10: C1 1.76, O5 1.42, O11 1.44, N12 1.68
O11: S10 1.44
N12: Br4 1.85, C8 1.44, S10 1.68

Double bonds: O2=C8, O5=S10, S10=O11

SMILES: CS(=O)(=O)N(Br)C(=O)O

Atoms in the order of the SMILES: C1, S10, O5, O11, N12, Br4, C8, O2, O9